## Calculated geometry (gas phase, Å, at the energy minimum)

### CC(C)(C)[C@@]1(CCO)CO[C@@H](S)C1, C10H20O2S

Rotational constants (GHz): 0.774, 0.693, 0.447

33
C10H20O2S
C 1.236 -1.695 1.887
H 0.651 1.956 0.294
H 1.594 -1.667 -0.184
H -1.782 0.674 2.733
C 0.081 0.069 -1.448
H -0.454 2.202 -1.388
C 0.755 1.017 0.839
C -1.363 -0.101 0.713
O 0.079 1.135 2.094
H -1.819 1.137 -1.708
C 0.729 -1.498 0.462
H 2.054 -1.002 2.104
H -2.132 0.125 -0.021
H -0.624 1.425 -2.957
H -1.484 -1.406 -1.796
C -0.487 -1.160 -2.164
C -0.754 1.280 -1.884
H -1.920 3.180 2.371
C 1.513 0.312 -1.939
H -0.567 -0.955 -3.232
H 0.127 -0.660 3.054
H -1.607 -1.056 1.171
H 1.510 0.432 -3.023
H 1.807 0.849 1.052
O 0.242 -1.601 2.893
H 0.018 -2.296 0.245
C 0.067 -0.146 0.102
C -1.296 0.969 1.808
H 0.147 -2.036 -2.041
H 2.182 -0.514 -1.706
H 1.648 -2.701 1.955
H 1.933 1.223 -1.511
S -2.084 2.509 1.225

### CSC(=O)/C=C/[C@@H](O)S, C5H8O2S2

Rotational constants (GHz): 3.124, 0.433, 0.402

17
C5H8O2S2
C -1.046 0.782 0.404
H -3.080 0.391 -1.416
H 2.133 -3.333 0.406
S -3.528 1.335 -0.579
C 0.827 -0.776 0.383
H -1.420 0.253 1.271
H 3.032 -2.242 1.476
H -1.816 3.178 -1.544
S 2.309 -1.130 -0.516
O -1.194 2.581 -1.123
H 0.496 0.890 -1.035
O 0.474 -1.422 1.343
C 0.090 0.383 -0.171
H -2.086 2.597 0.745
C 2.872 -2.539 0.445
H 3.805 -2.870 -0.002
C -1.869 1.920 -0.087